**Computed bond strengths of OB(O)N1CCCNC1 (gas phase, 298.15 K, ±0.5 kcal/mol)**

{"bond": "B-O", "radicals_formed": "[OH] + O[B]N1CCCNC1", "bond_dissociation_enthalpy_kcal_per_mol": 143.5}
{"bond": "B-N", "radicals_formed": "O[B]O + C1C[N]CNC1", "bond_dissociation_enthalpy_kcal_per_mol": 119.6}
{"bond": "O-H", "radicals_formed": "[O]B(O)N1CCCNC1 + [H]", "bond_dissociation_enthalpy_kcal_per_mol": 114.3}
{"bond": "C-H", "radicals_formed": "OB(O)N1C[CH]CNC1 + [H]", "bond_dissociation_enthalpy_kcal_per_mol": 100.8}
{"bond": "N-H", "radicals_formed": "OB(O)N1CCC[N]C1 + [H]", "bond_dissociation_enthalpy_kcal_per_mol": 96.9}
{"bond": "C-H", "radicals_formed": "OB(O)N1[CH]CCNC1 + [H]", "bond_dissociation_enthalpy_kcal_per_mol": 93.7}
{"bond": "C-H", "radicals_formed": "OB(O)N1CC[CH]NC1 + [H]", "bond_dissociation_enthalpy_kcal_per_mol": 93.7}
{"bond": "C-H", "radicals_formed": "OB(O)N1[CH]NCCC1 + [H]", "bond_dissociation_enthalpy_kcal_per_mol": 90.3}